Calculated positions (Å), relaxed molecules. Atoms in the order of the SMILES, hydrogens last

atom  x (Å)   y (Å)   z (Å)
C1    -2.692  0.732   2.259
C2    -1.293  0.327   1.885
O3    -0.465  0.067   2.770
C4    -0.955  0.256   0.483
C5    0.299   -0.095  0.085
O6    1.257   -0.391  0.952
C7    0.726   -0.181  -1.348
C8    1.852   0.814   -1.626
C9    1.160   -1.606  -1.688
H10   -3.408  0.034   1.826
H11   -2.796  0.745   3.338
H12   -2.913  1.719   1.852
H13   -1.701  0.490   -0.261
H14   0.846   -0.293  1.852
H15   -0.142  0.083   -1.955
H16   2.143   0.764   -2.675
H17   2.722   0.578   -1.016
H18   1.543   1.834   -1.403
H19   2.015   -1.895  -1.080
H20   0.356   -2.318  -1.510
H21   1.447   -1.666  -2.737

SMILES: CC(=O)/C=C(\O)C(C)C


atom  x (Å)   y (Å)   z (Å)
O1    0.544   -3.585  -1.634
C2    0.045   -3.005  -0.432
C3    1.098   -2.210  0.268
C4    1.054   -0.895  0.543
C5    -0.034  0.019   0.242
C6    0.011   1.322   0.557
C7    -1.068  2.265   0.237
C8    -0.788  3.684   -0.001
O9    -1.353  3.257   1.236
H10   0.915   -2.877  -2.164
H11   -0.259  -3.848  0.186
H12   -0.845  -2.407  -0.634
H13   1.986   -2.765  0.543
H14   1.907   -0.452  1.044
H15   -0.914  -0.364  -0.259
H16   0.872   1.732   1.073
H17   -1.953  1.841   -0.225
H18   -1.451  4.255   -0.639
H19   0.235   4.034   0.061

SMILES: OC/C=C\C=C\[C@@H]1CO1